**Computed reaction energies (isolated molecules, 298.15 K, ±0.7 kcal/mol)**

| reaction | heat of reaction (kcal/mol) | Gibbs energy of reaction (kcal/mol) |
| --- | --- | --- |
| CP(C)(=O)CC(O)CC(F)(F)F ⇌ CP(C)(=O)CC=CC(F)(F)F + O | 16.3 | 3.9 |
| CP(C)(=O)CC(O)CC(F)(F)F + C ⇌ CCP(C)(C)=O + OCCC(F)(F)F | 10.1 | 6.6 |
| CP(C)(=O)CC(O)CCN + ClCl ⇌ CP(C)(=O)CC(O)C(Cl)CN + Cl | -32.2 | -31.8 |
| CP(C)(=O)CC(O)CCN ⇌ CP(C)(=O)CC(=O)CCN + [H][H] | 14.8 | 5.1 |
| CS(=O)(=O)CC(O)CBr + Cl ⇌ CS(=O)(=O)CC(O)CCl + Br | 2.1 | 2.0 |
| CS(=O)(=O)CC(O)CBr ⇌ CS(=O)(=O)CC=CBr + O | 13.1 | 1.4 |
| CS(=O)(=O)CC(O)CC(F)(F)F ⇌ CS(=O)(=O)C=CCC(F)(F)F + O | 14.5 | 2.2 |
| CS(=O)(=O)CC(O)CC(F)(F)F ⇌ CS(=O)(=O)CC(=O)CC(F)(F)F + [H][H] | 19.6 | 10.2 |
| CS(=O)(=O)CC(O)CC(N)=O + C ⇌ CCC(N)=O + CS(=O)(=O)CCO | 10.3 | 6.0 |
| CS(=O)(=O)CC(O)CC(N)=O + O ⇌ CS(=O)(=O)CC(O)CC(=O)O + N | 2.9 | 2.2 |
| CS(=O)(=O)CC(O)CC1CC1 + ClCl ⇌ CS(=O)(=O)C(Cl)C(O)CC1CC1 + Cl | -24.6 | -24.1 |
| CS(=O)(=O)CC(O)CC1CC1 ⇌ CS(=O)(=O)CC=CC1CC1 + O | 10.7 | -1.2 |
| CS(=O)(=O)CC(O)CCN + ClCl ⇌ NCCC(O)CS(=O)(=O)CCl + Cl | -19.7 | -18.4 |
| CS(=O)(=O)CC(O)CCN ⇌ CS(=O)(=O)CC=CCN + O | 14.3 | 1.9 |
| CS(=O)(=O)CC(O)CCc1ccccc1 + ClCl ⇌ CS(=O)(=O)CC(O)CCc1ccc(Cl)cc1 + Cl | -28.8 | -28.9 |
| CS(=O)(=O)CC(O)CCc1ccccc1 ⇌ CS(=O)(=O)C=CCCc1ccccc1 + O | 13.5 | 1.3 |
| CS(=O)(=O)CC(O)CF + ClCl ⇌ CS(=O)(=O)CC(O)(Cl)CF + Cl | -32.2 | -31.0 |
| CS(=O)(=O)CC(O)CF ⇌ CS(=O)(=O)C=CCF + O | 14.9 | 3.0 |
| CS(=O)(=O)CC(O)CN[N+](=O)[O-] + C ⇌ CC(O)CS(C)(=O)=O + CN[N+](=O)[O-] | 5.4 | 2.7 |
| CS(=O)(=O)CC(O)CN[N+](=O)[O-] + ClCl ⇌ CS(=O)(=O)C(Cl)C(O)CN[N+](=O)[O-] + Cl | -23.8 | -22.3 |
| CS(=O)(=O)CC(O)COO ⇌ CS(=O)(=O)CC(O)C=O + O | -56.4 | -67.4 |
| CS(=O)(=O)CC(O)COO + C ⇌ CC(O)CS(C)(=O)=O + COO | 5.5 | 3.2 |
| CS(=O)(=O)CC(O)CS ⇌ CS(=O)(=O)CC(=O)CS + [H][H] | 17.7 | 8.6 |
| CS(=O)(=O)CC(O)CS + ClCl ⇌ CS(=O)(=O)CC(O)C(S)Cl + Cl | -27.4 | -26.3 |